## Reaction enthalpies from bond strengths, computed (gas phase, 298.15 K, bond dissociation enthalpies in kcal/mol, ±0.6 kcal/mol)

OC1CCCC(C(F)(F)F)O1 + OO → OC1CCCC(O)O1 + OC(F)(F)F: ΔH -66.9 kcal/mol
  broken: C-C in OC1CCCC(C(F)(F)F)O1 97.0, O-O in OO 50.1
  formed: C-O in OC1CCCC(O)O1 99.4, C-O in OC(F)(F)F 114.6